# Geometry of O=[N+]([O-])c1ccc([C@H]2C[C@@H]2/C=C/[SiH3])cc1, C11H13NO2Si (computed, isolated molecules, Å, at the energy minimum)

28
O=[N+]([O-])c1ccc([C@H]2C[C@@H]2/C=C/[SiH3])cc1 C11H13NO2Si
O 3.32 -4.07 -2.79
N 3.38 -2.85 -2.85
O 4.09 -2.23 -3.63
C 2.53 -2.09 -1.94
C 1.73 -2.77 -1.03
C 0.93 -2.03 -0.17
C 0.92 -0.64 -0.20
C 0.05 0.11 0.73
C 0.41 1.48 1.23
C -0.71 1.35 0.25
C -2.13 1.50 0.65
C -2.58 1.97 1.82
Si -4.39 2.05 2.22
C 1.75 0.02 -1.13
C 2.55 -0.70 -2.00
H 1.74 -3.85 -1.02
H 0.30 -2.55 0.54
H -0.50 -0.51 1.43
H 0.17 1.71 2.25
H 1.34 1.91 0.87
H -0.49 1.62 -0.77
H -2.85 1.18 -0.10
H -1.85 2.31 2.55
H -5.15 1.57 1.05
H -4.80 3.43 2.54
H -4.70 1.21 3.39
H 1.76 1.10 -1.17
H 3.19 -0.21 -2.71

Rotational constants (GHz): 2.026, 0.162, 0.157